Computed deprotonation enthalpies (isolated molecules, 298.15 K, ±0.5 kcal/mol):

CC(C)CCC(CO)C(=O)O:

ion formed: atom | deprotonation enthalpy (kcal/mol)
CC(C)CCC(CO)C(=O)[O-]: O | 335.1
CC(C)CC[C-](CO)C(=O)O: C | 360.8

ClN1CCNCC1:

ClN1CC[N-]CC1: N | 380.9

C#CCC1NC1C#CC:

[C-]#CCC1NC1C#CC: C | 370.7
C#CCC1[N-]C1C#CC: N | 376.5